# Conformers (calculated, gas phase, atoms numbered as in the SMILES, hydrogens last, from a machine-learned potential, ±0.1 kcal/mol)

## Nc1ocnc1C(=O)O

| conformer | shape | ΔE (kcal/mol) |
| --- | --- | --- |
| 1 | H10-N1-C2-O3 -170°; N5-C6-C7-O8 179°; C6-C7-O9-H13 0°; hydrogen bond O9-H···N5 2.25 Å | 0.00 |
| 2 | H10-N1-C2-O3 -29°; N5-C6-C7-O8 178°; C6-C7-O9-H13 180°; hydrogen bond N1-H···O8 2.22 Å | 0.59 |
| 3 | H10-N1-C2-O3 -167°; N5-C6-C7-O8 -1°; C6-C7-O9-H13 180° | 3.04 |

## O=C(Nc1csc(B(O)O)n1)c1cn[nH]c1

| conformer | shape | ΔE (kcal/mol) |
| --- | --- | --- |
| 1 | O1-C2-N3-C4 2°; C2-N3-C4-C5 -3°; S6-C7-B8-O9 0°; C7-B8-O9-H19 180°; C7-B8-O10-H20 0° | 0.00 |
| 2 | O1-C2-N3-C4 1°; C2-N3-C4-C5 1°; S6-C7-B8-O9 -179°; C7-B8-O9-H19 0°; C7-B8-O10-H20 0° | 2.75 |
| 3 | O1-C2-N3-C4 158°; C2-N3-C4-C5 -27°; S6-C7-B8-O9 179°; C7-B8-O9-H19 0°; C7-B8-O10-H20 180° | 6.15 |
| 4 | O1-C2-N3-C4 1°; C2-N3-C4-C5 3°; S6-C7-B8-O9 2°; C7-B8-O9-H19 -180°; C7-B8-O10-H20 180° | 7.59 |
| 5 | O1-C2-N3-C4 156°; C2-N3-C4-C5 -21°; S6-C7-B8-O9 179°; C7-B8-O9-H19 0°; C7-B8-O10-H20 0° | 9.29 |

## O=C(C[SiH3])CC(F)(F)F

| conformer | shape | ΔE (kcal/mol) |
| --- | --- | --- |
| 1 | O1-C2-C3-Si4 -90°; O1-C2-C5-C6 -102°; C2-C5-C6-F7 175° | 0.00 |
| 2 | O1-C2-C3-Si4 88°; O1-C2-C5-C6 -7°; C2-C5-C6-F7 -178° | 0.48 |
| 3 | O1-C2-C3-Si4 0°; O1-C2-C5-C6 0°; C2-C5-C6-F7 61° | 1.49 |

## Nc1ccc(C(=O)CCC(=O)Br)cc1

| conformer | shape | ΔE (kcal/mol) |
| --- | --- | --- |
| 1 | H15-N1-C2-C3 159°; C4-C5-C6-O7 -180°; C5-C6-C8-C9 -178°; C6-C8-C9-C10 70°; C8-C9-C10-O11 13° | 0.00 |
| 2 | H15-N1-C2-C3 -23°; C4-C5-C6-O7 2°; C5-C6-C8-C9 177°; C6-C8-C9-C10 -69°; C8-C9-C10-O11 -11° | 0.06 |
| 3 | H15-N1-C2-C3 -24°; C4-C5-C6-O7 -180°; C5-C6-C8-C9 -179°; C6-C8-C9-C10 -179°; C8-C9-C10-O11 -1° | 0.36 |